**Computed electron affinities of radicals (gas phase, 298.15 K, ±2 kJ/mol)**

| radical | anion | electron affinity (kJ/mol) |
| --- | --- | --- |
| [CH2]C(=O)OC(=O)Cc1cccs1 | [CH2-]C(=O)OC(=O)Cc1cccs1 | 253.2 |
| CC(=O)OC(=O)[CH]c1cccs1 | CC(=O)OC(=O)[CH-]c1cccs1 | 243.4 |
| [CH2]C(=O)OC(C)=O | [CH2-]C(=O)OC(C)=O | 241.5 |
| [CH2]C(=O)OCC(=O)C(C)=O | [CH2-]C(=O)OCC(=O)C(C)=O | 236.3 |
| CC(=O)O[CH]C(=O)C(C)=O | CC(=O)O[CH-]C(=O)C(C)=O | 239.6 |
| [CH2]C(=O)C(=O)COC(C)=O | [CH2-]C(=O)C(=O)COC(C)=O | 248.0 |
| [CH2]C(=O)OCC(=O)CC#N | [CH2-]C(=O)OCC(=O)CC#N | 250.5 |
| CC(=O)O[CH]C(=O)CC#N | CC(=O)O[CH-]C(=O)CC#N | 249.4 |
| CC(=O)OCC(=O)[CH]C#N | CC(=O)OCC(=O)[CH-]C#N | 302.4 |
| [CH2]C(=O)OCC(=O)CCl | [CH2-]C(=O)OCC(=O)CCl | 234.5 |
| CC(=O)O[CH]C(=O)CCl | CC(=O)O[CH-]C(=O)CCl | 233.8 |
| CC(=O)OCC(=O)[CH]Cl | CC(=O)OCC(=O)[CH-]Cl | 218.6 |
| [CH2]C(=O)OCC(=O)CF | [CH2-]C(=O)OCC(=O)CF | 225.2 |
| CC(=O)O[CH]C(=O)CF | CC(=O)O[CH-]C(=O)CF | 221.1 |
| CC(=O)OCC(=O)[CH]F | CC(=O)OCC(=O)[CH-]F | 195.7 |